## Computed vibrations of O=[N+]([O-])[C@H](O)/C=C/Cl, C3H4ClNO3 (isolated molecules, harmonic)

Harmonic vibrations (cm^-1): 55, 80, 143, 189, 276, 315, 356, 376, 473, 623, 690, 745, 851, 877, 906, 965, 994, 1192, 1237, 1284, 1309, 1360, 1402, 1417, 1635, 1684, 3109, 3204, 3233, 3729
Zero-point energy: 208 kJ/mol
Entropy at 298.15 K (vibrations below 60 cm^-1 counted as 60): 381.2 J/(mol K)
Rotational constants (GHz): 3.621, 0.802, 0.731